Reaction enthalpies from bond strengths, calculated (gas phase, 298.15 K, bond dissociation enthalpies in kcal/mol, from a machine-learned potential, ±0.6 kcal/mol):

CC(=O)NC(N)c1ccccc1S + ClCl -> CC(=O)NC(N)c1cc(Cl)ccc1S + Cl: ΔH -28.8 kcal/mol
  broken: C-H in CC(=O)NC(N)c1ccccc1S 113.4, Cl-Cl in ClCl 57.8
  formed: C-Cl in CC(=O)NC(N)c1cc(Cl)ccc1S 97.0, H-Cl in Cl 103.0